Calculated proton affinities (isolated molecules, 298.15 K, ±0.02 eV)

**CC(=O)ON1CCN(C2CC2)CC1**

ion formed: atom | proton affinity (eV)
CC(=O)ON1CC[NH+](C2CC2)CC1: N | 9.818
CC(=O)O[NH+]1CCN(C2CC2)CC1: N | 9.768
CC(=[OH+])ON1CCN(C2CC2)CC1: O | 9.224

**CC(=O)ON1CCN(C=O)CC1**

CC(=O)O[NH+]1CCN(C=O)CC1: N | 9.375
CC(=O)ON1CCN(C=[OH+])CC1: O | 9.183
CC(=O)[OH+]N1CCN(C=O)CC1: O | 7.744

**CC(=O)ON1CCN(CN)CC1**

CC(=O)ON1CC[NH+](CN)CC1: N | 9.991
CC(=O)O[NH+]1CCN(CN)CC1: N | 9.821
CC(=[OH+])ON1CCN(CN)CC1: O | 9.266